Isomers (calculated, isolated molecules, 298.15 K)

**C11H11FO2 (±0.6 kcal/mol)**

isomer	relative enthalpy (kcal/mol)
Cc1ccc([C@@H]2COC(=O)[C@H]2F)cc1	0.0
O=C(O)C/C=C/c1cccc(CF)c1	2.1
CC(=O)O/C(C)=C\c1ccc(F)cc1	5.2

**C7H16O2Si (±0.2 kcal/mol)**

isomer	relative enthalpy (kcal/mol)
C[Si](C)(C)[C@@H](O)/C=C/CO	0.0
C[Si](C)(C)[C@@H](O)/C=C\CO	0.9